Calculated vibrations (gas phase, harmonic)

C[Si](C)(CCc1ccccc1)c1nc(C=O)co1, C14H17NO2Si:

Vibrational wavenumbers, cm⁻¹: 28, 36, 57, 62, 70, 83, 111, 120, 137, 154, 158, 181, 196, 198, 229, 245, 295, 305, 333, 379, 407, 410, 489, 542, 554, 622, 628, 628, 684, 699, 707, 710, 731, 758, 763, 766, 800, 812, 825, 856, 864, 866, 915, 918, 946, 986, 1004, 1007, 1016, 1019, 1019, 1051, 1089, 1126, 1143, 1148, 1174, 1189, 1200, 1232, 1269, 1290, 1295, 1300, 1306, 1332, 1354, 1378, 1419, 1449, 1456, 1460, 1466, 1471, 1486, 1499, 1533, 1534, 1607, 1631, 1653, 1752, 2975, 3015, 3029, 3031, 3034, 3058, 3076, 3114, 3118, 3119, 3127, 3166, 3167, 3183, 3193, 3204, 3298
Zero-point energy: 7.596 eV
Entropy at 298.15 K (vibrations below 60 cm^-1 counted as 60): 590.6 J/(mol K)
Rotational constants (GHz): 0.520, 0.365, 0.268

C[Si](C)(CCc1nnno1)CS(=O)(=O)N[C@]12CCCS[C@H]1CC2, C13H24N4O3S2Si:

Vibrational wavenumbers, cm⁻¹: 18, 28, 31, 47, 60, 85, 99, 114, 119, 135, 149, 155, 161, 178, 180, 185, 192, 207, 213, 223, 232, 271, 283, 306, 322, 339, 347, 367, 378, 435, 444, 444, 516, 546, 582, 596, 608, 628, 658, 676, 685, 691, 693, 700, 704, 705, 728, 760, 762, 769, 792, 801, 814, 822, 861, 871, 872, 891, 928, 931, 936, 961, 983, 985, 995, 1015, 1028, 1049, 1070, 1082, 1096, 1103, 1112, 1135, 1152, 1162, 1180, 1188, 1204, 1206, 1213, 1248, 1259, 1266, 1282, 1286, 1292, 1296, 1297, 1316, 1332, 1336, 1369, 1371, 1385, 1416, 1426, 1444, 1458, 1459, 1464, 1469, 1471, 1476, 1478, 1481, 1488, 1495, 1499, 1504, 1584, 3025, 3028, 3033, 3035, 3045, 3052, 3055, 3056, 3056, 3076, 3080, 3081, 3089, 3102, 3106, 3107, 3111, 3116, 3116, 3117, 3128, 3134, 3147, 3440
Zero-point energy: 10.320 eV
Entropy at 298.15 K (vibrations below 60 cm^-1 counted as 60): 691.4 J/(mol K)
Rotational constants (GHz): 0.293, 0.176, 0.153